Reaction enthalpies from bond strengths (computed, gas phase, 298.15 K, bond dissociation enthalpies in kJ/mol, ±2 kJ/mol):

CC(=O)ON1CC(CO)CC1=O + [H][H] -> CO + CC(=O)ON1CCCC1=O
Broken: C-C in CC(=O)ON1CC(CO)CC1=O 357.0, H-H in [H][H] 435.4
Formed: C-H in CO 401.6, C-H in CC(=O)ON1CCCC1=O 414.6
ΔH = 792.4 - 816.2 = -23.8 kJ/mol

CC(=O)ON1CC(F)CC1=O + C -> COC(C)=O + O=C1CC(F)CN1
Broken: O-N in CC(=O)ON1CC(F)CC1=O 250.6, C-H in C 438.0
Formed: O-C in COC(C)=O 364.8, N-H in O=C1CC(F)CN1 453.9
ΔH = 688.6 - 818.7 = -130.1 kJ/mol

CC(C)(C)C1CC(=O)N(C(C)(C)C)C1 + F -> CC(C)(C)F + CC(C)(C)C1CNC(=O)C1
Broken: C-N in CC(C)(C)C1CC(=O)N(C(C)(C)C)C1 381.4, F-H in F 570.3
Formed: C-F in CC(C)(C)F 488.6, N-H in CC(C)(C)C1CNC(=O)C1 451.4
ΔH = 951.7 - 940.0 = 11.7 kJ/mol